**Electron affinities of radicals, calculated (isolated molecules, 298.15 K, machine-learned potential, ±3 kJ/mol)**

{"radical": "[CH2]C(=O)Oc1cc(-c2ccccc2)on1", "anion": "[CH2-]C(=O)Oc1cc(-c2ccccc2)on1", "electron_affinity_kj_per_mol": 240}